Enthalpies of isomers, calculated (isolated molecules, 298.15 K, from a machine-learned potential, ±0.3 kcal/mol):

C12H17N5O3:

{"isomer": "COC(=O)c1cnn(CC(=O)N2[C@@H](C)[C@H]3CCN[C@@H]32)n1", "relative_enthalpy_kcal_per_mol": 35.8}
{"isomer": "COC(=O)c1cnn(CC(=O)N2[C@@H]3NCC[C@H]3[C@@H]2C)n1", "relative_enthalpy_kcal_per_mol": 34.7}
{"isomer": "COC(=O)c1cnn(CC(=O)N2[C@@H]3NCC[C@@H]3[C@@H]2C)n1", "relative_enthalpy_kcal_per_mol": 2.6}
{"isomer": "COC(=O)c1cnn(CC(=O)N2[C@@H](C)[C@@H]3CCN[C@@H]32)n1", "relative_enthalpy_kcal_per_mol": 0.0}

C12H14O:

{"isomer": "C#CC[C@H]1C=C[C@H](CC(C)=O)C=C1", "relative_enthalpy_kcal_per_mol": 0.1}
{"isomer": "C#CC[C@H]1C=C[C@@H](CC(C)=O)C=C1", "relative_enthalpy_kcal_per_mol": 0.0}